## Reaction energies (computed, isolated molecules, 298.15 K, machine-learned potential, ±0.7 kcal/mol)

reaction: heat of reaction (kcal/mol)
N#CCCOC=CC1CCC1 + BrBr = N#CCCOC(Br)C(Br)C1CCC1: -27.8
N#CCCOC=CC1CCC1 + Cl = N#CCCOCC(Cl)C1CCC1: -12.7
CSCNC1CCCC1 + OO = CS(=O)CNC1CCCC1 + O: -52.5
CSCNC1CCCC1 + ClCl = CSCNC1CCCC1Cl + Cl: -33.2
CC(C)(C)c1nc2ccc(Br)cc2[nH]1 + ClCl = CC(C)(CCl)c1nc2ccc(Br)cc2[nH]1 + Cl: -29.1
CC(C)(C)c1nc2ccc(Br)cc2[nH]1 + ClCl = CC(C)(C)c1nc2ccc(Br)c(Cl)c2[nH]1 + Cl: -28.3